**Geometry, calculated (gas phase, Å, at the energy minimum)**

**O=C(CN[C@@H]1CSC[C@H](Cl)C1)n1nnc(/C(O)=N/O)n1, C9H13ClN6O3S**

Rotational constants (GHz): 0.379, 0.123, 0.107

33
O=C(CN[C@@H]1CSC[C@H](Cl)C1)n1nnc(/C(O)=N/O)n1 C9H13ClN6O3S
C -3.1159 1.6028 -0.3861
O -3.2863 4.6892 -2.1639
H -0.6530 -0.1175 2.2727
H -1.5279 4.1251 -1.4595
C 3.3166 -2.0156 -0.8763
N -4.1718 -0.1097 0.3055
H 1.2566 -2.3064 -1.4041
H -0.2137 -0.2192 -0.0515
C -2.3088 -1.1938 1.4747
H 5.2681 -1.3715 -0.2274
H -4.0629 5.0975 -2.5510
H 1.7735 -0.6251 -1.3680
C 2.0934 -0.4378 1.3789
H 1.3534 -2.4202 1.0616
Cl 3.8468 -2.1632 -2.5893
C -2.8430 2.8759 -1.0454
C 4.2344 -1.0371 -0.1735
N -4.3316 0.9827 -0.3691
C 1.2959 -1.4510 0.5581
H 1.6965 -0.3522 2.3904
H 4.1642 -0.0536 -0.6406
O -1.5674 3.2762 -0.9981
C 1.8602 -1.5874 -0.8532
H 3.4348 -3.0075 -0.4449
N -2.8887 -0.1364 0.6777
N -2.1930 0.9227 0.2635
S 3.8192 -0.9228 1.5787
H -0.5374 -1.8882 2.3166
N -0.1166 -1.1047 0.4321
C -0.8247 -1.0379 1.7016
N -3.8051 3.5071 -1.6062
H 2.0387 0.5482 0.9089
O -3.0043 -2.0687 1.8870

**O=C(CNCc1ccccc1)Nc1n[nH]nc1Cl, C11H12ClN5O**

Rotational constants (GHz): 0.522, 0.347, 0.326

30
O=C(CNCc1ccccc1)Nc1n[nH]nc1Cl C11H12ClN5O
N 1.2861 3.0930 1.7279
H 1.3142 4.0953 1.7234
H -2.0505 2.0880 -1.6574
H -2.6283 2.3318 0.7377
H -2.3231 0.4162 2.2775
C -0.6233 -2.3137 -1.0894
H -0.8070 -2.4159 -2.1662
Cl 0.8804 -0.1757 3.4446
N 1.5538 2.3931 0.6290
C 1.1255 1.1597 2.4194
C -2.2499 1.3911 0.3632
C -1.5814 -0.8905 0.7488
C 1.6051 -1.4639 -1.6310
N 0.8149 -2.3533 -0.7906
C -1.4370 0.0426 -1.4595
C -1.2503 -1.0356 -0.5993
C 1.7403 -0.0485 -1.0775
H -1.0833 -3.1642 -0.5869
C 1.4484 1.1375 1.0506
H 1.1477 -3.3007 -0.8946
H -1.4329 -1.7223 1.4263
H 2.6179 -1.8601 -1.7136
H 1.2092 -1.3566 -2.6457
H -1.1783 -0.0558 -2.5064
C -1.9294 1.2538 -0.9813
C -2.0788 0.3138 1.2292
O 1.9893 0.8944 -1.7915
N 1.6036 0.0010 0.2852
N 1.0258 2.4146 2.8308
H 1.2915 -0.8692 0.6972

**O=C(CNCc1ccoc1C(=O)O)Nc1coc(NO)c1S, C12H13N3O6S**

Rotational constants (GHz): 0.376, 0.220, 0.171

35
O=C(CNCc1ccoc1C(=O)O)Nc1coc(NO)c1S C12H13N3O6S
O -1.9395 0.3706 -1.3497
N 2.0809 1.9562 -0.6675
C -0.3582 -1.1096 2.6570
O -1.2505 -5.0833 2.1840
C 1.2857 1.1601 1.5605
S 0.3528 -2.6559 -0.9108
O -1.1124 -2.2592 2.7078
H -0.3349 -0.5029 3.5383
C 0.9694 2.6559 -1.3219
H 2.9489 2.2602 -1.0823
C 0.2342 -1.0105 1.4388
N 1.0691 -0.0230 0.9373
H -1.5344 -4.3581 0.3812
C -1.2345 2.0494 -0.0604
H 0.9433 0.2700 -4.4439
H -1.1734 2.7476 0.7568
C -0.9670 -2.8834 1.5289
C -0.8017 0.8755 -1.9005
H 1.2019 2.7351 -2.3793
H -3.0545 0.8119 0.3247
H 1.3895 -0.1025 -0.0181
C 2.1302 2.1510 0.7732
O -0.8654 -0.7856 -3.5818
O 0.8739 1.4226 2.6772
C -0.3536 0.2016 -3.1158
H -2.0178 -5.2573 2.7342
C -2.1828 1.0938 -0.2365
H 0.8435 3.6680 -0.9187
H 1.8048 3.1479 1.0892
O 0.7185 0.8025 -3.6703
H -0.6277 -2.0700 -1.6156
C -0.1593 -2.1764 0.6910
H 3.1579 2.0198 1.1139
N -1.7207 -4.0301 1.3227
C -0.3162 1.9083 -1.1439

**O=C(CNN[C@@H]1[C@@H](F)CSN1CCO)N1CS[C@H]2CC[C@H]21, C12H21FN4O2S2**

Rotational constants (GHz): 0.491, 0.109, 0.101

42
O=C(CNN[C@@H]1[C@@H](F)CSN1CCO)N1CS[C@H]2CC[C@H]21 C12H21FN4O2S2
H 2.4279 -4.0893 -1.0439
H -1.7201 -1.3964 0.1506
C 1.1874 -2.6520 -2.0418
N -2.6170 0.8859 1.3376
H -2.8054 2.9720 1.4446
C -3.5157 -0.1249 1.8674
H -4.4796 2.5105 3.2730
S 3.0819 -1.8400 -0.3329
C 1.9115 -3.1621 -0.8106
C -2.5856 2.1243 2.0910
H -1.0765 0.1970 -2.1814
C 4.8349 0.0487 -2.2989
S -3.6772 0.2498 3.6312
H 3.9360 -1.7764 -3.0180
C 3.6343 -0.7677 -2.7264
C 1.2996 -1.1317 -2.0373
H -0.8233 1.4752 3.2083
H 3.6917 1.2944 -1.4003
H -2.5825 3.7570 4.2745
C -3.5073 2.0268 3.3199
N -0.9552 -0.6316 -1.6031
H 0.6310 0.3335 -0.8113
O 4.4646 1.3725 -1.9687
H -2.2024 2.2571 5.1417
C -2.3956 2.6906 4.1644
H 3.1617 -0.2775 -3.5783
F 1.8260 -3.1323 -3.1832
H -0.7112 3.1837 2.7346
N 0.3641 -0.6166 -1.0543
H 5.3312 -0.4417 -1.4553
H -2.9203 -0.6941 -0.9386
H -3.1025 -1.1250 1.7660
H -4.4913 -0.0873 1.3798
H 5.5472 0.1103 -3.1199
C -1.9160 -0.5662 -0.5269
C -1.3868 2.3876 3.0308
H 1.1242 -0.7345 -3.0423
H 1.2168 -3.3147 0.0106
C -1.8532 0.7587 0.2292
O -1.1452 1.6757 -0.1692
H 0.1493 -2.9731 -2.0828
N 2.6486 -0.7763 -1.6297

**O=C(CNN[C@@H]1[C@H](F)CSN1CCO)N1CS[C@@H]2CC[C@H]21, C12H21FN4O2S2**

Rotational constants (GHz): 0.457, 0.162, 0.143

42
O=C(CNN[C@@H]1[C@H](F)CSN1CCO)N1CS[C@@H]2CC[C@H]21 C12H21FN4O2S2
H -1.2985 0.7748 0.6716
O -0.8392 0.0316 -2.4675
N -0.3609 0.9247 0.3178
H 2.4436 -0.3744 1.4825
C 0.3634 -2.6932 2.2976
H 2.3735 0.9203 0.2836
H 0.1342 3.2466 -2.6856
C -0.2079 2.3447 -0.0021
H -0.3845 -4.8326 2.6538
H 0.2534 1.0775 -3.8061
H 1.3804 -3.0103 2.5212
H -2.1600 4.8176 1.3739
C 1.7388 -0.9214 -0.4676
N -1.1322 2.6135 -1.1012
H -0.8567 -1.9568 0.7225
N 0.9540 -2.0062 -0.3119
H 0.9652 -4.3555 0.6662
C -0.6136 2.4703 -2.4667
H 0.6572 1.0097 2.0582
H 0.8381 2.5102 -0.2825
H -1.6199 -3.6515 2.1381
H 0.0385 -1.9191 2.9852
H -1.4655 2.6188 -3.1312
C -0.6017 3.3148 1.1483
H -2.7510 3.1660 1.0266
S -0.6187 -4.0752 -1.0677
C -1.9644 3.8951 0.8350
F -0.6323 2.6444 2.3691
S -1.8095 4.2087 -0.9153
H 0.1344 4.1104 1.2413
C -0.5724 -3.9360 2.0730
N 0.5421 0.3792 1.2745
H -0.8984 0.0039 -1.5040
H 1.6138 -3.3832 -1.7741
C 0.1298 -2.4224 0.7954
H 0.3617 -2.2456 -2.3298
C -0.0297 -3.9051 0.6271
C 0.7017 -2.8588 -1.4980
C 1.8318 0.0606 0.6888
H 0.9620 1.0128 -2.2053
C 0.0178 1.1170 -2.7432
O 2.3815 -0.7261 -1.4913